Isomers, calculated (gas phase, 298.15 K)

**C8H13NO3S2 (±1 kJ/mol)**

{"isomer": "CS(=O)(=O)[C@]12C[C@H]1CC[C@H](/C=N\\O)S2", "relative_enthalpy_kj_per_mol": 0}
{"isomer": "CS(=O)(=O)[C@]12C[C@H]1CC[C@@H](/C=N/O)S2", "relative_enthalpy_kj_per_mol": 4}
{"isomer": "CS(=O)(=O)[C@]12C[C@H]1CC[C@@H](/C=N\\O)S2", "relative_enthalpy_kj_per_mol": 8}
{"isomer": "CS(=O)(=O)[C@]12C[C@@H]1CC[C@H](/C=N\\O)S2", "relative_enthalpy_kj_per_mol": 116}

**C5H8N6O3 (±3 kJ/mol)**

{"isomer": "NCOc1c(N)nnnc1NC(=O)O", "relative_enthalpy_kj_per_mol": 0}
{"isomer": "CNC(=O)c1nnc([N+](=O)[O-])n1CN", "relative_enthalpy_kj_per_mol": 231}
{"isomer": "O=CN[C@H](/C=N/O)c1n[nH]c(NO)n1", "relative_enthalpy_kj_per_mol": 246}

**C6H9FO3 (±0.8 kJ/mol)**

{"isomer": "CC(=O)O[C@H]1C[C@H](F)CO1", "relative_enthalpy_kj_per_mol": 0}
{"isomer": "CC(=O)O[C@H]1C[C@@H](F)CO1", "relative_enthalpy_kj_per_mol": 1}

**C4H5F2NO3 (±1.9 kJ/mol)**

{"isomer": "O=N[C@H](CC(=O)O)C(F)F", "relative_enthalpy_kj_per_mol": 0}
{"isomer": "O=N[C@H](CC(F)F)C(=O)O", "relative_enthalpy_kj_per_mol": 9}
{"isomer": "O=[N+]([O-])[C@H](O)/C=C/C(F)F", "relative_enthalpy_kj_per_mol": 156}
{"isomer": "O=[N+]([O-])/C=C/[C@H](O)C(F)F", "relative_enthalpy_kj_per_mol": 164}

**C7H8F2O4 (±2 kJ/mol)**

{"isomer": "O=C(O)CCC(=O)C(=O)CC(F)F", "relative_enthalpy_kj_per_mol": 0}
{"isomer": "COC(=O)CC(=O)C(=O)CC(F)F", "relative_enthalpy_kj_per_mol": 54}

**C20H38 (±1.3 kJ/mol)**

{"isomer": "CCC(C)(C)[C@H]1CCCC[C@H]2CCCCC[C@]21C(C)C", "relative_enthalpy_kj_per_mol": 0}
{"isomer": "CCC(C)(C)[C@H]1CCCC[C@@H]2CCCCC[C@]21C(C)C", "relative_enthalpy_kj_per_mol": 5}
{"isomer": "CCC(C)(C)[C@H]1CCCC[C@H]2CCCCC[C@@]21C(C)C", "relative_enthalpy_kj_per_mol": 36}
{"isomer": "CCC(C)(C)[C@H]1CCCC[C@@H]2CCCCC[C@@]21C(C)C", "relative_enthalpy_kj_per_mol": 42}